## Reaction energies (computed, isolated molecules, 298.15 K, machine-learned potential, ±0.8 kcal/mol)

| reaction | heat of reaction (kcal/mol) | Gibbs energy of reaction (kcal/mol) | log10 K |
| --- | --- | --- | --- |
| COc1ccc(CSC)cc1 + hydrogen peroxide (OO) = COc1ccc(CS(C)=O)cc1 + water (O) | -53.1 | -51.3 | 37.6 |
| CC(=O)Nc1ccc(C(C)(C)C)nn1 + chlorine (ClCl) = CC(=O)Nc1nnc(C(C)(C)C)cc1Cl + hydrogen chloride (Cl) | -24.5 | -23.3 | 17.1 |